# Proton affinities (calculated, gas phase, 298.15 K, machine-learned potential, ±0.5 kcal/mol)

## CS(=O)(=O)CC=CC(F)(F)F

ion formed: atom; proton affinity (kcal/mol)
- CS(=O)(=[OH+])CC=CC(F)(F)F: O; 189.6

## CS(=O)(=O)CC=CCC#N

- CS(=O)(=[OH+])CC=CCC#N: O; 201.0
- CS(=O)(=O)CC=CCC#[NH+]: N; 195.9

## CS(=O)(=O)CC=CCC(=O)O

- CS(=O)(=O)CC=CCC(O)=[OH+]: O; 209.7
- CS(=O)(=[OH+])CC=CCC(=O)O: O; 208.7

## CS(=O)(=O)CC=CCN

- CS(=O)(=O)CC=CC[NH3+]: N; 229.1